Computed conformers (gas phase, atoms numbered as in the SMILES, hydrogens last, ±0.004 eV):

**CP(C)COc1ccnc(/N=N/c2ccsn2)n1**

conformer  shape                                                                                            ΔE (eV)
1          C1-P2-C4-O5 -52°; P2-C4-O5-C6 97°; C4-O5-C6-C7 -179°; N9-C10-N11-N12 143°; N11-N12-C13-C14 0°    0.000
2          C1-P2-C4-O5 -51°; P2-C4-O5-C6 176°; C4-O5-C6-C7 -179°; N9-C10-N11-N12 145°; N11-N12-C13-C14 1°   0.041
3          C1-P2-C4-O5 -51°; P2-C4-O5-C6 -180°; C4-O5-C6-C7 -180°; N9-C10-N11-N12 143°; N11-N12-C13-C14 0°  0.041
4          C1-P2-C4-O5 -50°; P2-C4-O5-C6 100°; C4-O5-C6-C7 -180°; N9-C10-N11-N12 48°; N11-N12-C13-C14 0°    0.054
5          C1-P2-C4-O5 -50°; P2-C4-O5-C6 179°; C4-O5-C6-C7 -178°; N9-C10-N11-N12 -48°; N11-N12-C13-C14 0°   0.063

**CP(C)COc1ccnc(/N=N\c2ccsn2)n1**

conformer  shape                                                                                            ΔE (eV)
1          C1-P2-C4-O5 -49°; P2-C4-O5-C6 99°; C4-O5-C6-C7 -177°; N9-C10-N11-N12 63°; N11-N12-C13-C14 -140°  0.000
2          C1-P2-C4-O5 51°; P2-C4-O5-C6 174°; C4-O5-C6-C7 -175°; N9-C10-N11-N12 130°; N11-N12-C13-C14 137°  0.046

**CP(C)COc1ccsc1**

conformer  shape                                                 ΔE (eV)
1          C1-P2-C4-O5 51°; P2-C4-O5-C6 -180°; C4-O5-C6-C7 180°  0.000
2          C1-P2-C4-O5 73°; P2-C4-O5-C6 178°; C4-O5-C6-C7 -180°  0.063
3          C1-P2-C4-O5 -51°; P2-C4-O5-C6 -180°; C4-O5-C6-C7 0°   0.079
4          C1-P2-C4-O5 169°; P2-C4-O5-C6 79°; C4-O5-C6-C7 175°   0.082

**CP(C)COc1nnoc1S[C@@H]1C[C@H]1S(C)(=O)=O**

conformer  shape                                                                                            ΔE (eV)
1          C1-P2-C4-O5 54°; P2-C4-O5-C6 175°; C4-O5-C6-N7 25°; O9-C10-S11-C12 105°; C10-S11-C12-C13 142°    0.000
2          C1-P2-C4-O5 -52°; P2-C4-O5-C6 170°; C4-O5-C6-N7 -23°; O9-C10-S11-C12 105°; C10-S11-C12-C13 150°  0.003
3          C1-P2-C4-O5 179°; P2-C4-O5-C6 175°; C4-O5-C6-N7 13°; O9-C10-S11-C12 105°; C10-S11-C12-C13 142°   0.045
4          C1-P2-C4-O5 -51°; P2-C4-O5-C6 112°; C4-O5-C6-N7 -17°; O9-C10-S11-C12 115°; C10-S11-C12-C13 150°  0.054
5          C1-P2-C4-O5 53°; P2-C4-O5-C6 -176°; C4-O5-C6-N7 0°; O9-C10-S11-C12 146°; C10-S11-C12-C13 -74°    0.091

**CP(C)COc1onc(N)c1N**

conformer  shape                                                                                        ΔE (eV)
1          C1-P2-C4-O5 50°; P2-C4-O5-C6 90°; C4-O5-C6-O7 13°; N8-C9-N10-H21 156°; C9-C11-N12-H23 135°   0.000
2          C1-P2-C4-O5 51°; P2-C4-O5-C6 176°; C4-O5-C6-O7 3°; N8-C9-N10-H21 -24°; C9-C11-N12-H23 103°   0.017
3          C1-P2-C4-O5 -94°; P2-C4-O5-C6 56°; C4-O5-C6-O7 65°; N8-C9-N10-H21 153°; C9-C11-N12-H23 153°  0.060
4          C1-P2-C4-O5 -74°; P2-C4-O5-C6 178°; C4-O5-C6-O7 3°; N8-C9-N10-H21 -25°; C9-C11-N12-H23 104°  0.071

**CP(C)C[P@@](C)[C@@]1(C)CC[C@H](Oc2nncnc2C#N)C1**

conformer  shape                                                                                            ΔE (eV)
1          C1-P2-C4-P5 176°; P2-C4-P5-C6 78°; C4-P5-C7-C8 -45°; C10-C11-O12-C13 171°; C11-O12-C13-N14 -6°   0.000
2          C1-P2-C4-P5 74°; P2-C4-P5-C6 76°; C4-P5-C7-C8 77°; C10-C11-O12-C13 171°; C11-O12-C13-N14 -5°     0.019
3          C1-P2-C4-P5 176°; P2-C4-P5-C6 77°; C4-P5-C7-C8 -167°; C10-C11-O12-C13 79°; C11-O12-C13-N14 3°    0.021
4          C1-P2-C4-P5 -171°; P2-C4-P5-C6 -174°; C4-P5-C7-C8 -37°; C10-C11-O12-C13 79°; C11-O12-C13-N14 4°  0.031
5          C1-P2-C4-P5 76°; P2-C4-P5-C6 79°; C4-P5-C7-C8 -51°; C10-C11-O12-C13 74°; C11-O12-C13-N14 0°      0.036